# Computed vibrations (isolated molecules, harmonic)

## Cc1ccc(CN(C=O)CC(F)(F)F)cc1, C11H12F3NO

Harmonic vibrations (cm^-1): 16, 19, 25, 37, 48, 78, 136, 153, 230, 252, 281, 311, 323, 360, 377, 408, 412, 452, 488, 538, 546, 554, 647, 677, 696, 734, 760, 828, 848, 852, 855, 918, 958, 974, 986, 988, 1016, 1027, 1040, 1066, 1131, 1145, 1202, 1204, 1226, 1231, 1247, 1270, 1310, 1321, 1341, 1346, 1394, 1419, 1420, 1434, 1446, 1463, 1475, 1497, 1501, 1504, 1557, 1627, 1666, 1758, 2996, 3041, 3056, 3074, 3103, 3108, 3131, 3144, 3165, 3169, 3182, 3186
Zero-point energy: 5.914 eV
Entropy at 298.15 K (vibrations below 60 cm^-1 counted as 60): 524.9 J/(mol K)
Rotational constants (GHz): 0.899, 0.290, 0.249

## Cc1cc(Cl)no1, C4H4ClNO

Harmonic vibrations (cm^-1): 100, 167, 235, 337, 391, 465, 627, 672, 693, 796, 929, 988, 1013, 1027, 1070, 1129, 1280, 1401, 1419, 1486, 1490, 1499, 1651, 3059, 3131, 3157, 3292
Zero-point energy: 2.077 eV
Entropy at 298.15 K (vibrations below 60 cm^-1 counted as 60): 337.2 J/(mol K)
Rotational constants (GHz): 7.573, 1.308, 1.123